Computed positions (Å) and forces (kcal/mol/Å, ±0.2), one bond to hydrogen stretched or pressed. Atoms in the order of the SMILES, hydrogens last

molecule           bond    relaxed length (Å)  length (Å)  force on H, away from its neighbour (kcal/mol/Å)  energy above the relaxed shape (kcal/mol)
CC(=O)NBCc1ccncc1  C6–H18  1.094               0.962       145.0                                             8.4

CC(=O)NBCc1ccncc1

atom  x (Å)   y (Å)   z (Å)   Fx (kcal/mol/Å)  Fy (kcal/mol/Å)  Fz (kcal/mol/Å)
C1    -0.701  -3.574  -1.109  0.1              0.7              -0.1
C2    -1.133  -2.482  -0.170  -0.8             -0.7             -0.1
O3    -2.021  -2.627  0.639   0.4              0.2              -0.2
N4    -0.463  -1.255  -0.253  0.0              -0.1             -0.3
B5    0.572   -0.857  -1.116  0.7              -1.2             3.0
C6    1.174   0.600   -1.034  23.0             -59.9            121.4
C7    0.637   1.455   0.070   0.5              -0.9             3.2
C8    -0.586  2.114   -0.045  0.2              -0.3             -1.2
C9    -1.068  2.858   1.024   -0.1             0.5              0.3
N10   -0.427  2.991   2.189   -0.7             0.3              0.1
C11   0.741   2.356   2.298   0.7              -0.3             -0.5
C12   1.304   1.587   1.287   -0.3             0.1              0.0
H13   0.343   -3.830  -0.939  0.2              0.0              -0.1
H14   -1.329  -4.439  -0.927  -0.1             -0.3             -0.1
H15   -0.795  -3.254  -2.144  -0.1             -0.1             0.3
H16   -0.830  -0.604  0.431   0.2              0.1              0.1
H17   0.988   -1.629  -1.918  -0.2             0.0              -0.4
H18   1.016   1.018   -1.886  -23.9            63.5             -128.2
H19   2.261   0.511   -0.954  0.2              -1.4             2.2
H20   -1.160  2.056   -0.961  -0.1             0.0              0.1
H21   -2.016  3.375   0.943   0.1              0.0              0.0
H22   1.256   2.470   3.243   0.1              -0.1             0.3
H23   2.258   1.102   1.446   0.0              0.0              0.1